Computed effects of one substituent (gas phase, 298.15 K, machine-learned potential, ±0.5 kcal/mol):

Bond dissociation enthalpy:

| substituent | molecule | product | bond dissociation enthalpy (kcal/mol) |
| --- | --- | --- | --- |
| propargyl | C#CCCC(=O)OCCO | C#CC[CH2] + O=[C]OCCO | 94.9 |
| carbamoyl | NC(=O)CC(=O)OCCO | [CH2]C(N)=O + O=[C]OCCO | 91.2 |
| hydroxy | O=C(CO)OCCO | O=[C]OCCO + [CH2]O | 90.8 |
| acetyl | CC(=O)CC(=O)OCCO | [CH2]C(C)=O + O=[C]OCCO | 88.5 |
| carboxy | O=C(O)CC(=O)OCCO | [CH2]C(=O)O + O=[C]OCCO | 89.4 |
| hydroxymethyl | O=C(CCO)OCCO | O=[C]OCCO + [CH2]CO | 96.1 |
| tert-butyl | CC(C)(C)CC(=O)OCCO | [CH2]C(C)(C)C + O=[C]OCCO | 94.5 |
| trifluoromethoxy | O=C(COC(F)(F)F)OCCO | O=[C]OCCO + [CH2]OC(F)(F)F | 89.7 |
| propynyl | CC#CCC(=O)OCCO | [CH2]C#CC + O=[C]OCCO | 80.2 |
| acetamido | CC(=O)NCC(=O)OCCO | [CH2]NC(C)=O + O=[C]OCCO | 87.4 |
| methylsulfonyloxy | CS(=O)(=O)OCC(=O)OCCO | [CH2]OS(C)(=O)=O + O=[C]OCCO | 92.5 |
| phenyl | O=C(Cc1ccccc1)OCCO | O=[C]OCCO + [CH2]c1ccccc1 | 81.7 |

| substituent | molecule | product | bond dissociation enthalpy (kcal/mol) |
| --- | --- | --- | --- |
| aminomethyl | CC(=O)Nc1cc(CN)[nH]n1 | CC(=O)NC1=N[N]C(CN)=C1 + [H] | 97.7 |
| acetyl | CC(=O)Nc1cc(C(C)=O)[nH]n1 | CC(=O)NC1=N[N]C(C(C)=O)=C1 + [H] | 100.6 |
| carboxymethyl | CC(=O)Nc1cc(CC(=O)O)[nH]n1 | CC(=O)NC1=N[N]C(CC(=O)O)=C1 + [H] | 99.0 |
| formyl | CC(=O)Nc1cc(C=O)[nH]n1 | CC(=O)NC1=N[N]C(C=O)=C1 + [H] | 100.2 |
| hydroxymethyl | CC(=O)Nc1cc(CO)[nH]n1 | CC(=O)NC1=N[N]C(CO)=C1 + [H] | 97.6 |
| tert-butyl | CC(=O)Nc1cc(C(C)(C)C)[nH]n1 | CC(=O)NC1=N[N]C(C(C)(C)C)=C1 + [H] | 95.6 |
| dimethylamino | CC(=O)Nc1cc(N(C)C)[nH]n1 | CC(=O)NC1=N[N]C(N(C)C)=C1 + [H] | 83.0 |
| ethynyl | C#Cc1cc(NC(C)=O)n[nH]1 | C#CC1=CC(NC(C)=O)=N[N]1 + [H] | 96.8 |
| H | CC(=O)Nc1cc[nH]n1 | CC(=O)NC1=N[N]C=C1 + [H] | 98.4 |
| trifluoromethyl | CC(=O)Nc1cc(C(F)(F)F)[nH]n1 | CC(=O)NC1=N[N]C(C(F)(F)F)=C1 + [H] | 98.1 |
| mercapto | CC(=O)Nc1cc(S)[nH]n1 | CC(=O)NC1=N[N]C(S)=C1 + [H] | 92.5 |
| bromo | CC(=O)Nc1cc(Br)[nH]n1 | CC(=O)NC1=N[N]C(Br)=C1 + [H] | 95.7 |

Proton affinity:

| substituent | molecule | product | proton affinity (kcal/mol) |
| --- | --- | --- | --- |
| chloro | CC(C)(C)c1ccc2ccc(Cl)nc2c1 | CC(C)(C)c1ccc2ccc(Cl)[nH+]c2c1 | 225.9 |
| nitro | CC(C)(C)c1ccc2ccc([N+](=O)[O-])nc2c1 | CC(C)(C)c1ccc2ccc([N+](=O)[O-])[nH+]c2c1 | 219.3 |
| vinyl | C=Cc1ccc2ccc(C(C)(C)C)cc2n1 | C=Cc1ccc2ccc(C(C)(C)C)cc2[nH+]1 | 234.3 |
| H | CC(C)(C)c1ccc2cccnc2c1 | CC(C)(C)c1ccc2ccc[nH+]c2c1 | 231.6 |
| hydroxy | CC(C)(C)c1ccc2ccc(O)nc2c1 | CC(C)(C)c1ccc2ccc(O)[nH+]c2c1 | 227.0 |
| hydroxymethyl | CC(C)(C)c1ccc2ccc(CO)nc2c1 | CC(C)(C)c1ccc2ccc(CO)[nH+]c2c1 | 235.1 |
| methoxy | COc1ccc2ccc(C(C)(C)C)cc2n1 | COc1ccc2ccc(C(C)(C)C)cc2[nH+]1 | 230.7 |
| cyano | CC(C)(C)c1ccc2ccc(C#N)nc2c1 | CC(C)(C)c1ccc2ccc(C#N)[nH+]c2c1 | 219.2 |
| ethynyl | C#Cc1ccc2ccc(C(C)(C)C)cc2n1 | C#Cc1ccc2ccc(C(C)(C)C)cc2[nH+]1 | 231.7 |
| formyl | CC(C)(C)c1ccc2ccc(C=O)nc2c1 | CC(C)(C)c1ccc2ccc(C=O)[nH+]c2c1 | 227.2 |
| tert-butyl | CC(C)(C)c1ccc2ccc(C(C)(C)C)nc2c1 | CC(C)(C)c1ccc2ccc(C(C)(C)C)[nH+]c2c1 | 237.9 |
| methyl | Cc1ccc2ccc(C(C)(C)C)cc2n1 | Cc1ccc2ccc(C(C)(C)C)cc2[nH+]1 | 234.7 |